# Bond lengths and angles of O=C1N[C@@H]([N+](=O)[O-])[C@H]1C(F)(F)F, calculated (isolated molecules, atoms numbered as in the SMILES, hydrogens last)

bond: length (Å)
O1=C2: 1.190
C2-N3: 1.377
N3-C4: 1.426
C4-N5: 1.514
N5=O6: 1.218
N5-O7: 1.215
C4-C8: 1.551
C8-C9: 1.508
C9-F10: 1.331
C9-F11: 1.331
C9-F12: 1.335
C8-C2: 1.553

angle: value (degrees)
O1-C2-N3: 133.7
O1-C2-C8: 135.9
N3-C2-C8: 90.4
C2-N3-C4: 96.2
N3-C4-N5: 113.9
N3-C4-C8: 88.7
N5-C4-C8: 116.2
C4-N5-O6: 114.9
C4-N5-O7: 118.0
O6-N5-O7: 127.0
C4-C8-C9: 120.3
C4-C8-C2: 84.5
C9-C8-C2: 115.9
C8-C9-F10: 111.7